**Deprotonation enthalpies of C[SiH2]O (computed, gas phase, 298.15 K, machine-learned potential, ±1.5 kJ/mol)**

| ion formed | atom | deprotonation enthalpy (kJ/mol) |
| --- | --- | --- |
| C[SiH2][O-] | O | 1497 |